## Reaction thermochemistry, computed (gas phase, 298.15 K, machine-learned potential, ±0.03 eV)

| reaction | type | heat of reaction (eV) |
| --- | --- | --- |
| CC#Cc1ccnc(C(=O)O)n1 + CO → CC#Cc1ccnc(C(=O)OC)n1 + O | reverse of the hydrolysis of the C(=O)-O bond | -0.102 |
| CN=C(C)Cc1ccnc(C2CC2)n1 + O → CC(=O)Cc1ccnc(C2CC2)n1 + CN | reverse of the imine formation with methylamine | 0.038 |
| CC(O)(C#N)Cc1ccncn1 → CC(=O)Cc1ccncn1 + C#N | reverse of the addition of hydrogen cyanide to the carbonyl group | 0.612 |
| CC(=O)Cc1nccc(-c2ccc(C(N)=O)cc2)n1 → CC(=O)Cc1nccc(-c2ccc(C#N)cc2)n1 + O | reverse of the addition of water to the C≡N bond | 0.755 |
| CC(O)(O)Cc1nccc(-c2ccc(N)cc2)n1 → CC(=O)Cc1nccc(-c2ccc(N)cc2)n1 + O | reverse of the hydration of the carbonyl group | 0.386 |
| CC(O)(C#N)Cc1ncccn1 → CC(=O)Cc1ncccn1 + C#N | reverse of the addition of hydrogen cyanide to the carbonyl group | 0.643 |
| CC(=O)Nc1cc([N+](=O)[O-])nc(-c2ccccc2)n1 + O → CC(=O)Nc1ccnc(-c2ccccc2)n1 + O[N+](=O)[O-] | reverse of the nitration of the aromatic ring with nitric acid | 1.169 |
| N#Cc1nccc(NC(=O)CCl)n1 + Cl → CC(=O)Nc1ccnc(C#N)n1 + ClCl | reverse of the chlorination of a saturated carbon | 1.096 |